# Calculated conformers of C[C@H](N)Cc1cccc(CCO)c1CNN (isolated molecules, atoms numbered as in the SMILES, hydrogens last, ±0.1 kcal/mol)

conformer	shape	energy above the lowest (kcal/mol)
1	C1-C2-N3-H21 -180°; C1-C2-C4-C5 178°; C2-C4-C5-C6 -103°; C8-C9-C10-C11 73°; C9-C10-C11-O12 61°	0.00
2	C1-C2-N3-H21 178°; C1-C2-C4-C5 -179°; C2-C4-C5-C6 -97°; C8-C9-C10-C11 -74°; C9-C10-C11-O12 -60°	0.86
3	C1-C2-N3-H21 177°; C1-C2-C4-C5 -62°; C2-C4-C5-C6 106°; C8-C9-C10-C11 -76°; C9-C10-C11-O12 -178°	4.07
4	C1-C2-N3-H21 -60°; C1-C2-C4-C5 -177°; C2-C4-C5-C6 -94°; C8-C9-C10-C11 91°; C9-C10-C11-O12 178°	4.10
5	C1-C2-N3-H21 56°; C1-C2-C4-C5 -66°; C2-C4-C5-C6 -76°; C8-C9-C10-C11 7°; C9-C10-C11-O12 69°	5.68